Distorted molecules, calculated positions (Å) and forces (kcal/mol/Å, ±0.2). Atoms in the order of the SMILES, hydrogens last

C=C/C=C(/CCl)C(=O)C(=O)O

Energy above the relaxed shape: 41.9 kcal/mol

{"atoms": ["C", "C", "C", "C", "C", "Cl", "C", "O", "C", "O", "O", "H", "H", "H", "H", "H", "H", "H"],
 "positions": [[1.554, -2.803, 0.988], [1.205, -1.569, 0.641], [-0.082, -1.264, 0.376], [-0.651, -0.038, -0.078], [-2.011, 0.171, -0.375], [-2.796, 1.478, 0.65], [0.231, 1.26, -0.095], [1.232, 1.309, 0.701], [-0.014, 2.335, -1.187], [-0.702, 2.157, -2.043], [0.795, 3.437, -0.912], [2.565, -3.07, 1.315], [0.744, -3.547, 0.962], [2.014, -0.679, 0.671], [-0.761, -2.047, 0.357], [-2.592, -0.76, -0.235], [-2.2, 0.581, -1.463], [1.283, 3.157, -0.196]],
 "forces": [[1.4, -28.2, 7.5], [127.7, 58.4, 22.7], [-90.2, 106.2, -55.8], [108.3, 5.6, 38.5], [-83.7, 4.7, -61.0], [8.5, -10.9, -2.3], [53.2, -64.1, 61.0], [-72.0, 21.5, -64.0], [147.4, 39.3, 180.9], [-117.8, -12.2, -160.4], [-70.2, -5.0, -80.2], [-13.3, 0.1, -7.1], [16.2, 0.3, 5.3], [-46.3, -54.5, -3.2], [-30.4, -35.3, 3.1], [2.7, 15.2, -0.9], [11.0, -22.8, 50.1], [47.4, -18.2, 65.8]]}

CC#C[C@H](CO)CC=O

Energy above the relaxed shape: 124.4 kcal/mol

{"atoms": ["C", "C", "C", "C", "C", "O", "C", "C", "O", "H", "H", "H", "H", "H", "H", "H", "H", "H", "H"],
 "positions": [[-1.778, -2.363, -2.034], [-1.191, -1.367, -1.023], [-0.766, -0.44, -0.35], [-0.208, 0.861, 0.236], [0.751, 1.403, -0.711], [1.935, 0.715, -1.024], [0.483, 0.187, 1.477], [0.854, 1.006, 2.728], [0.736, 2.292, 2.549], [-2.63, -1.946, -2.617], [-0.947, -2.787, -2.413], [-2.393, -3.14, -1.301], [-0.962, 1.431, 0.568], [1.345, 2.318, 0.019], [0.138, 1.959, -1.485], [1.357, -0.311, -1.581], [1.547, -0.463, 1.144], [-0.001, -0.691, 2.03], [1.524, 0.781, 3.429]],
 "forces": [[-94.7, 18.2, 133.7], [-14.6, 9.6, -22.1], [-16.1, 15.2, -29.0], [47.4, -173.5, 32.2], [66.1, 146.2, 50.0], [-96.7, -116.8, -72.5], [70.8, -68.8, 64.0], [-37.6, 165.4, -165.9], [-5.8, -91.0, 34.2], [32.2, -1.7, -2.9], [45.3, -41.1, -51.0], [41.3, 32.8, -45.8], [-57.5, 59.0, 16.8], [-47.2, -43.3, -49.8], [29.7, -20.7, 1.4], [63.6, 87.7, 50.2], [-64.9, 50.8, 16.4], [-9.4, 18.3, -36.9], [48.0, -46.3, 77.2]]}

C=C/C=N/CC(=O)O

Energy above the relaxed shape: 4.9 kcal/mol

{"atoms": ["C", "C", "C", "N", "C", "C", "O", "O", "H", "H", "H", "H", "H", "H", "H"],
 "positions": [[2.596, -1.739, -0.518], [1.905, -0.74, 0.039], [0.563, -0.402, -0.406], [-0.096, 0.552, 0.123], [-1.425, 0.82, -0.384], [-2.372, 1.201, 0.746], [-3.559, 1.261, 0.599], [-1.694, 1.477, 1.895], [2.173, -2.33, -1.32], [3.593, -1.988, -0.19], [2.317, -0.141, 0.84], [0.143, -1.004, -1.218], [-1.383, 1.687, -1.049], [-1.866, -0.011, -0.938], [-0.818, 1.345, 1.768]],
 "forces": [[0.2, -0.2, -0.1], [-0.1, -0.2, -0.3], [-1.6, 0.3, -0.7], [2.4, -1.0, -2.1], [-1.7, -0.7, -2.9], [21.3, -1.5, 3.6], [9.2, 2.9, 11.9], [-134.3, 18.1, 11.9], [0.1, 0.2, 0.2], [0.0, -0.1, 0.0], [0.1, 0.2, 0.2], [0.2, -0.1, 0.2], [0.0, -0.4, 0.0], [0.2, -0.1, -0.7], [103.9, -17.4, -21.3]]}

CC#CCC(=C=O)NC(C)=O

Energy above the relaxed shape: 37.2 kcal/mol

{"atoms": ["C", "C", "C", "C", "C", "C", "O", "N", "C", "C", "O", "H", "H", "H", "H", "H", "H", "H", "H", "H"],
 "positions": [[-0.838, 0.712, -3.56], [-0.715, 1.054, -2.229], [-0.402, 1.498, -1.153], [0.026, 1.975, 0.166], [-0.005, 0.873, 1.19], [-0.544, 1.066, 2.391], [-1.065, 1.526, 3.329], [0.605, -0.352, 0.857], [0.596, -1.321, 1.791], [1.147, -2.667, 1.425], [0.143, -1.053, 2.902], [-0.367, -0.121, -3.947], [-2.059, 0.004, -3.468], [-1.256, 1.371, -4.239], [-0.618, 2.788, 0.498], [1.037, 2.384, 0.08], [0.761, -0.552, -0.116], [1.953, -2.915, 2.11], [0.363, -3.411, 1.546], [1.521, -2.697, 0.404]],
 "forces": [[-140.2, -81.0, 3.1], [35.3, 29.4, 41.5], [-0.1, 2.2, 9.8], [-3.1, -1.8, 0.8], [-0.4, 0.6, 1.5], [0.2, 0.0, -0.5], [0.0, 0.0, -0.1], [0.0, -0.1, -0.1], [0.1, -0.5, 0.9], [0.0, 0.7, -0.4], [0.3, 0.0, -0.7], [41.7, -25.5, -17.7], [64.2, 36.5, -8.1], [2.2, 40.3, -29.6], [-0.2, 0.0, 0.0], [0.1, -0.2, -0.5], [0.2, -0.3, -0.3], [0.1, 0.1, 0.3], [-0.2, -0.3, 0.1], [0.0, -0.1, 0.0]]}

N=C(Cc1ccccc1)OCc1ccc(N)cc1

Energy above the relaxed shape: 8.4 kcal/mol

{"atoms": ["N", "C", "C", "C", "C", "C", "C", "C", "C", "O", "C", "C", "C", "C", "C", "N", "C", "C", "H", "H", "H", "H", "H", "H", "H", "H", "H", "H", "H", "H", "H", "H", "H", "H"],
 "positions": [[-1.044, 0.267, -1.105], [-1.067, -0.804, -0.477], [-0.406, -2.153, -0.837], [0.398, -2.112, -2.077], [-0.244, -2.446, -3.313], [0.469, -2.389, -4.497], [1.751, -1.949, -4.529], [2.375, -1.566, -3.336], [1.69, -1.657, -2.107], [-1.693, -0.925, 0.718], [-2.301, 0.284, 1.268], [-1.308, 1.105, 1.951], [-0.935, 0.794, 3.276], [-0.023, 1.529, 3.974], [0.566, 2.639, 3.376], [1.565, 3.382, 4.04], [0.194, 3.009, 2.095], [-0.705, 2.24, 1.385], [-0.536, 0.14, -1.969], [0.27, -2.399, 0.003], [-1.126, -2.904, -0.859], [-1.278, -2.792, -3.313], [-0.016, -2.681, -5.411], [2.324, -1.887, -5.454], [3.41, -1.231, -3.339], [2.176, -1.34, -1.215], [-2.758, 0.803, 0.413], [-3.075, -0.129, 1.917], [-1.364, -0.073, 3.797], [0.232, 1.278, 4.971], [1.456, 3.315, 5.019], [1.685, 4.315, 3.721], [0.63, 3.848, 1.574], [-1.007, 2.507, 0.38]],
 "forces": [[-0.9, 29.8, -19.6], [1.8, -43.4, 27.1], [33.4, 38.2, 29.7], [-39.6, -6.3, -38.9], [12.8, -0.9, 26.4], [-37.1, -9.8, -6.5], [50.0, 17.2, 9.0], [-1.3, -4.0, 6.5], [17.6, 4.1, -29.6], [2.0, -4.3, -2.8], [-14.3, -19.3, -35.6], [21.5, 19.8, 34.0], [-20.2, -23.9, -9.3], [10.0, 18.3, -8.8], [16.6, 21.9, 3.5], [-9.7, -26.4, -12.8], [0.3, -4.7, -14.9], [-22.9, -16.1, -4.7], [3.0, 1.6, -5.9], [-9.0, 3.5, -3.9], [-31.6, -27.7, -2.1], [6.6, 2.8, 1.7], [-3.0, -1.3, -4.6], [-7.0, -1.6, 5.0], [-5.7, -0.1, -1.3], [6.7, 2.2, 13.6], [0.9, 0.2, 10.3], [3.6, 6.2, 2.0], [-0.1, 8.0, -10.5], [5.1, -6.2, 17.4], [3.4, 4.4, 22.3], [-1.0, 12.1, -3.6], [3.9, 4.4, 6.6], [4.1, 1.4, 0.4]]}

CC#CCC(=O)/C=C/[N+](=O)[O-]

Energy above the relaxed shape: 17.5 kcal/mol

{"atoms": ["C", "C", "C", "C", "C", "O", "C", "C", "N", "O", "O", "H", "H", "H", "H", "H", "H", "H"],
 "positions": [[1.803, -1.659, -2.392], [0.826, -1.73, -1.302], [0.016, -1.629, -0.378], [-0.926, -1.707, 0.72], [-0.722, -0.36, 1.539], [-0.624, -0.407, 2.706], [-0.709, 0.876, 0.763], [-0.508, 2.102, 1.374], [-0.543, 3.343, 0.586], [-0.406, 4.335, 1.342], [-0.678, 3.263, -0.592], [2.68, -2.181, -2.123], [1.395, -2.223, -3.233], [2.057, -0.695, -2.676], [-0.728, -2.471, 1.405], [-1.929, -1.657, 0.351], [-0.713, 0.822, -0.273], [-0.477, 2.218, 2.382]],
 "forces": [[-34.2, -46.4, 4.2], [-31.2, 20.8, 40.8], [41.4, -27.2, -51.8], [16.8, 76.4, -5.0], [-18.6, -40.3, -60.9], [8.7, 4.0, 77.1], [23.3, 73.0, 43.2], [-26.5, -67.5, -86.8], [14.6, -14.0, 88.5], [-5.8, -7.3, -40.5], [-3.7, 19.2, -39.9], [25.0, -11.0, 10.2], [0.7, 7.0, -4.2], [5.3, 41.3, -10.6], [0.8, -30.4, 18.1], [-16.8, -9.6, -2.7], [-6.3, -0.7, -39.9], [6.5, 12.7, 60.1]]}

FC(F)(F)O[C@H]1N[C@@H]1Br

Energy above the relaxed shape: 26.6 kcal/mol

{"atoms": ["F", "C", "F", "F", "O", "C", "N", "C", "Br", "H", "H", "H"],
 "positions": [[-1.741, 0.341, 1.185], [-1.728, 0.661, -0.107], [-2.284, -0.394, -0.976], [-2.496, 1.8, -0.318], [-0.521, 0.938, -0.577], [0.407, -0.152, -0.515], [1.724, 0.298, -0.383], [1.134, -0.32, 0.664], [1.66, -2.129, 1.331], [0.024, -0.976, -1.094], [2.377, -0.315, -1.006], [0.997, 0.356, 1.609]],
 "forces": [[-14.8, -7.4, -29.2], [-33.2, 15.8, -58.3], [15.0, 47.9, 65.1], [23.5, -56.8, 16.0], [10.8, 0.5, 3.9], [-77.8, 12.6, -30.9], [91.6, -13.3, -107.0], [7.5, -17.7, 166.3], [-6.7, 21.3, -14.5], [13.3, -4.5, -6.2], [-30.1, 36.7, 38.6], [1.3, -35.1, -43.7]]}

CC(=O)[C@H]1N[C@H]1[N+](=O)[O-]

Energy above the relaxed shape: 121.1 kcal/mol

{"atoms": ["C", "C", "O", "C", "N", "C", "N", "O", "O", "H", "H", "H", "H", "H", "H"],
 "positions": [[1.26, 0.961, 1.415], [0.519, -0.058, 0.821], [-0.211, -0.958, 1.751], [0.718, -0.547, -0.478], [-0.041, -1.606, -1.01], [-0.567, -0.342, -1.318], [-1.747, 0.071, -0.853], [-2.435, -0.53, -0.148], [-2.075, 1.432, -0.966], [0.954, 1.234, 2.295], [1.104, 1.957, 0.815], [2.472, 0.752, 1.329], [1.497, -0.454, -0.954], [-0.71, -1.881, -0.316], [-0.4, -0.016, -2.502]],
 "forces": [[116.4, 72.4, -124.7], [-86.3, -170.3, 157.9], [74.1, 113.6, -120.7], [-190.7, -1.9, 61.4], [-34.6, -40.2, -0.3], [116.7, 6.7, -172.2], [-75.0, 226.0, 22.1], [-51.8, -98.6, 53.9], [49.4, -96.8, -22.6], [-30.5, 17.6, 120.9], [11.6, -38.1, 12.5], [-71.3, 10.3, 9.0], [186.3, 41.0, -101.8], [-1.8, -29.9, 24.7], [-12.4, -11.6, 79.8]]}